Distorted molecules: calculated positions (Å), relaxed positions (Å), forces (eV/Å, ±0.009) and work on the way back, half of force times distance (eV); atoms in the order of the SMILES, hydrogens last

## CSC(=O)/C=C/[C@H](O)c1ccc([N+](=O)[O-])cc1

atom x y z x0 y0 z0 Fx Fy Fz work
C1 -4.700 3.164 -1.374 -4.691 3.172 -1.363 0.301 1.106 1.011 0.011
S2 -4.217 1.472 -1.498 -4.193 1.451 -1.498 0.313 -0.692 -0.050 0.011
C3 -2.447 1.688 -1.398 -2.442 1.675 -1.401 -0.783 -1.763 -0.082 0.010
O4 -1.951 2.760 -1.288 -1.925 2.763 -1.282 0.894 1.637 0.160 0.015
C5 -1.705 0.396 -1.455 -1.702 0.394 -1.476 0.867 -0.229 -0.179 0.003
C6 -0.349 0.367 -1.400 -0.372 0.389 -1.383 -2.095 0.772 0.318 0.035
C7 0.458 -0.855 -1.417 0.471 -0.845 -1.416 1.214 0.758 0.250 0.012
O8 -0.370 -1.933 -1.607 -0.373 -1.961 -1.629 -0.533 -1.323 -0.365 0.023
C9 1.226 -0.946 -0.106 1.255 -0.971 -0.125 2.042 0.274 -1.691 0.042
C10 0.586 -1.258 1.048 0.585 -1.293 1.057 -0.639 -0.556 1.136 0.015
C11 1.284 -1.413 2.225 1.280 -1.409 2.250 0.606 0.022 1.907 0.023
C12 2.694 -1.186 2.239 2.652 -1.191 2.238 -2.623 -0.522 0.116 0.056
N13 3.419 -1.323 3.473 3.397 -1.316 3.499 -0.317 -0.053 2.401 0.035
O14 4.621 -1.074 3.484 4.603 -1.122 3.464 -0.503 -0.232 -0.204 0.012
O15 2.761 -1.633 4.506 2.764 -1.607 4.502 1.053 0.369 -1.806 0.010
C16 3.336 -0.851 1.086 3.343 -0.866 1.085 1.049 -0.149 -0.488 0.005
C17 2.632 -0.768 -0.102 2.629 -0.759 -0.103 -1.079 0.296 0.036 0.003
H18 -4.336 3.613 -0.416 -4.344 3.584 -0.420 -0.312 -0.471 -0.771 0.010
H19 -4.278 3.754 -2.182 -4.272 3.744 -2.185 -0.087 -0.052 -0.106 0.000
H20 -5.784 3.200 -1.387 -5.776 3.189 -1.405 -0.036 -0.010 -0.094 0.001
H21 -2.265 -0.528 -1.578 -2.263 -0.521 -1.605 0.038 0.244 0.007 0.001
H22 0.161 1.295 -1.224 0.150 1.330 -1.253 0.281 0.342 -0.122 0.006
H23 1.202 -0.715 -2.220 1.187 -0.747 -2.241 -0.099 -0.330 0.025 0.006
H24 0.156 -2.738 -1.641 0.170 -2.751 -1.629 -0.111 0.153 0.016 -0.002
H25 -0.471 -1.446 1.020 -0.484 -1.454 1.032 -0.293 0.046 0.099 0.002
H26 0.756 -1.665 3.188 0.788 -1.656 3.176 0.777 0.264 -1.266 0.021
H27 4.409 -0.745 1.125 4.410 -0.711 1.127 0.078 0.183 -0.133 0.003
H28 3.153 -0.503 -1.008 3.150 -0.512 -1.019 -0.002 -0.083 -0.127 0.001

Sum of the work: 0.371 eV. Energy above the relaxed shape: 0.371 eV

## N/C=C\[C@H]1C[C@@H]1[SiH3]

atom x y z x0 y0 z0 Fx Fy Fz work
N1 -1.763 1.885 0.077 -1.587 1.830 0.065 4.926 1.329 2.985 0.379
C2 -1.371 1.272 -1.109 -1.536 1.263 -1.202 -5.619 4.589 -5.533 0.700
C3 -0.937 0.095 -1.425 -0.990 0.073 -1.488 1.203 -0.463 -1.356 0.016
C4 -0.152 -0.606 -0.483 -0.309 -0.760 -0.467 -12.461 -6.496 -2.723 1.457
C5 0.985 -1.435 -0.881 1.006 -1.394 -0.776 1.897 0.449 -3.299 -0.144
C6 0.946 -0.379 0.062 0.962 -0.232 0.196 12.560 8.212 8.276 1.259
Si7 1.284 -0.603 1.869 1.239 -0.528 1.996 0.924 3.841 1.711 0.232
H8 -0.857 1.599 0.587 -0.931 1.448 0.727 -1.982 0.042 0.872 0.131
H9 -1.528 2.947 0.204 -1.613 2.835 0.086 -1.060 -2.154 -1.393 0.248
H10 -1.981 1.789 -2.033 -2.037 1.835 -1.971 1.471 -1.099 2.056 -0.003
H11 -1.089 -0.352 -2.410 -1.084 -0.305 -2.497 0.115 0.563 0.280 0.001
H12 -0.848 -1.182 0.181 -0.959 -1.337 0.184 0.130 0.035 -0.430 -0.011
H13 1.226 -2.373 -0.562 1.204 -2.380 -0.381 -0.096 -2.417 1.077 0.107
H14 1.503 -1.219 -1.817 1.430 -1.198 -1.750 -0.552 0.172 0.052 0.024
H15 1.390 0.711 -0.022 1.310 0.705 -0.220 -0.174 -1.978 -1.016 0.113
H16 2.829 -0.507 2.318 2.670 -0.483 2.357 -1.806 -0.135 -0.668 0.129
H17 0.346 0.558 2.919 0.529 0.489 2.806 1.586 -1.575 -1.866 0.305
H18 0.678 -1.755 2.216 0.697 -1.862 2.336 -1.065 -2.914 0.975 0.204

Sum of the work: 5.147 eV. Energy above the relaxed shape: 4.929 eV

## COCCC(=O)OCc1ccc(C(F)(F)F)cc1

atom x y z x0 y0 z0 Fx Fy Fz work
C1 2.200 -0.819 2.114 2.237 -0.785 2.001 7.095 -3.028 -4.780 0.350
O2 2.334 -0.226 0.830 2.313 -0.177 0.732 -0.561 1.228 -2.103 0.139
C3 3.140 -0.907 -0.176 3.149 -0.897 -0.145 0.439 5.438 1.247 0.048
C4 2.902 -0.181 -1.616 3.018 -0.257 -1.511 6.867 -1.067 3.890 0.643
C5 1.539 -0.405 -1.946 1.588 -0.379 -1.966 8.579 19.484 1.106 0.452
O6 1.080 -1.326 -2.128 1.004 -1.426 -2.092 -10.329 -17.986 -3.158 1.235
O7 1.071 0.939 -2.204 1.029 0.820 -2.201 -3.506 -1.277 0.134 0.150
C8 -0.436 0.911 -2.472 -0.382 0.786 -2.493 1.337 -5.483 -1.265 0.392
C9 -1.242 0.580 -1.239 -1.179 0.648 -1.228 1.050 0.658 0.429 0.058
C10 -1.357 1.643 -0.368 -1.316 1.741 -0.375 1.023 5.197 -1.412 0.281
C11 -2.019 1.684 0.815 -2.026 1.627 0.813 0.895 -10.239 -6.920 0.296
C12 -2.508 0.393 1.125 -2.604 0.409 1.149 -2.401 3.185 3.934 0.188
C13 -3.366 0.310 2.351 -3.417 0.273 2.401 -0.461 0.072 4.185 0.115
F14 -3.065 -0.927 3.012 -3.190 -0.893 3.017 -1.107 2.498 -1.096 0.109
F15 -4.715 0.437 2.229 -4.733 0.322 2.143 1.406 -1.035 -0.752 0.079
F16 -3.151 1.336 3.338 -3.157 1.245 3.281 0.633 -1.958 -2.020 0.145
C17 -2.484 -0.704 0.417 -2.475 -0.690 0.304 1.744 -5.100 -5.008 0.255
C18 -1.707 -0.657 -0.834 -1.760 -0.569 -0.878 -1.381 0.743 -0.132 0.072
H19 1.680 -0.178 2.580 1.565 -0.185 2.607 -4.715 3.688 3.756 0.309
H20 3.252 -0.714 2.540 3.221 -0.821 2.480 -1.095 -0.916 0.129 0.062
H21 1.940 -1.820 1.848 1.844 -1.803 1.925 -0.734 -0.866 1.353 0.080
H22 4.157 -0.778 0.238 4.189 -0.862 0.198 -0.034 -0.518 -0.953 0.040
H23 2.811 -1.844 -0.211 2.832 -1.944 -0.197 -0.942 -4.242 -0.365 0.200
H24 3.732 -0.745 -2.183 3.648 -0.786 -2.226 -1.872 0.489 0.010 0.068
H25 3.388 0.816 -1.479 3.312 0.789 -1.472 -1.433 -0.475 -0.375 0.060
H26 -0.638 -0.085 -3.192 -0.590 -0.028 -3.181 0.681 2.738 1.353 0.102
H27 -0.659 1.780 -3.018 -0.579 1.740 -2.975 -0.362 1.141 -0.232 -0.042
H28 -0.967 2.682 -0.800 -0.859 2.686 -0.638 -0.589 -2.266 1.113 0.054
H29 -2.066 2.367 1.403 -2.129 2.475 1.474 -0.707 8.191 6.666 0.701
H30 -2.939 -1.748 0.615 -2.923 -1.635 0.577 0.603 2.301 0.304 0.129
H31 -1.661 -1.383 -1.650 -1.631 -1.424 -1.525 -0.123 -0.599 0.963 0.071

Sum of the work: 6.840 eV. Energy above the relaxed shape: 6.494 eV

## COc1ccc(/C=C\OCNC(C)=O)cc1

atom x y z x0 y0 z0 Fx Fy Fz work
C1 5.161 2.561 0.582 5.249 2.662 0.580 4.393 5.080 -3.446 0.453
O2 4.621 1.526 -0.041 4.665 1.553 -0.071 0.440 -2.247 -1.265 -0.002
C3 3.308 1.496 -0.182 3.306 1.491 -0.077 -3.779 -0.667 3.266 0.177
C4 2.734 0.306 -0.556 2.747 0.389 -0.728 -0.303 -2.160 -4.904 0.330
C5 1.324 0.122 -0.969 1.376 0.229 -0.792 2.559 5.163 4.485 0.740
C6 0.538 1.112 -0.362 0.510 1.168 -0.204 1.593 3.971 2.824 0.312
C7 -0.822 1.141 -0.177 -0.947 1.070 -0.229 -5.582 -3.347 -2.242 0.526
C8 -1.685 0.164 -0.650 -1.731 0.093 -0.704 -1.469 -0.087 -0.737 0.057
O9 -1.274 -0.991 -1.316 -1.242 -1.037 -1.300 0.074 -0.031 0.379 0.005
C10 -2.260 -1.935 -1.584 -2.221 -2.032 -1.540 8.179 -6.477 4.302 0.568
N11 -2.821 -2.720 -0.270 -2.685 -2.660 -0.340 10.033 -2.479 -3.732 0.738
C12 -3.884 -2.454 0.261 -3.857 -2.299 0.268 -7.996 8.131 -1.014 0.519
C13 -4.130 -2.964 1.580 -4.151 -2.992 1.574 1.702 0.263 1.706 -0.027
O14 -4.650 -1.498 -0.360 -4.622 -1.490 -0.221 2.083 -3.918 2.785 0.207
C15 1.025 2.367 0.491 1.090 2.263 0.437 2.641 -5.121 -3.064 0.435
C16 2.394 2.315 0.612 2.470 2.435 0.510 2.484 5.872 0.176 0.438
H17 5.095 2.643 1.579 4.984 2.684 1.638 -1.506 0.078 3.711 0.195
H18 6.346 2.554 0.536 6.322 2.539 0.478 -2.208 -0.411 -0.750 0.051
H19 4.852 3.589 0.037 4.944 3.601 0.113 0.671 -2.016 1.438 0.073
H20 3.441 -0.361 -1.106 3.413 -0.331 -1.183 -0.374 0.131 0.924 -0.028
H21 0.731 -0.641 -1.266 0.965 -0.625 -1.305 -0.442 -2.846 -1.388 -0.047
H22 -1.444 1.920 0.224 -1.485 1.907 0.196 0.604 0.602 0.311 -0.021
H23 -2.810 0.120 -0.779 -2.810 0.155 -0.645 1.211 1.117 1.218 0.101
H24 -3.054 -1.714 -2.027 -3.089 -1.608 -2.042 -6.532 2.704 -3.757 0.286
H25 -1.629 -2.802 -2.168 -1.730 -2.763 -2.174 -1.843 2.126 1.361 0.130
H26 -2.133 -3.361 0.285 -2.048 -3.252 0.163 -1.510 1.753 -1.805 0.141
H27 -4.956 -3.525 1.507 -5.043 -3.600 1.447 -3.269 -2.294 -0.053 0.230
H28 -4.376 -2.220 2.350 -4.367 -2.233 2.322 0.623 -0.035 -0.499 0.010
H29 -3.311 -3.656 1.834 -3.334 -3.622 1.919 -0.332 0.490 0.525 0.034
H30 0.385 3.083 0.941 0.448 3.005 0.894 -0.475 0.204 0.221 -0.028
H31 2.942 3.422 1.072 2.869 3.300 1.017 -1.673 -3.552 -0.972 0.304

Sum of the work: 6.909 eV. Energy above the relaxed shape: 7.377 eV